**Calculated bond dissociation enthalpies (isolated molecules, 298.15 K, machine-learned potential, ±0.5 kcal/mol)**

**CCOC(=O)CC(C)C**

bond,radicals formed,bond dissociation enthalpy (kcal/mol)
C-C,[CH2]C(=O)OCC + isopropyl radical (C[CH]C),84.7
C-C,C[CH]CC(=O)OCC + methyl radical ([CH3]),88.8
C-O,ethyl radical ([CH2]C) + CC(C)CC([O])=O,89.3
C-C,methyl radical ([CH3]) + [CH2]OC(=O)CC(C)C,90.1
C-C,CCO[C]=O + [CH2]C(C)C,93.7
C-H,CCOC(=O)[CH]C(C)C + hydrogen atom ([H]),94.5
C-H,CCOC(=O)C[C](C)C + hydrogen atom ([H]),97.1
C-H,C[CH]OC(=O)CC(C)C + hydrogen atom ([H]),97.8
C-O,CC[O] + CC(C)C[C]=O,100.2
C-H,[CH2]C(C)CC(=O)OCC + hydrogen atom ([H]),102.0
C-H,[CH2]COC(=O)CC(C)C + hydrogen atom ([H]),102.9

**COC(C)(OC)OC(C)=O**

bond,radicals formed,bond dissociation enthalpy (kcal/mol)
C-O,methyl radical ([CH3]) + COC(C)([O])OC(C)=O,85.6
C-C,CO[C](OC)OC(C)=O + methyl radical ([CH3]),90.4
C-O,CO[C](C)OC + CC([O])=O,90.6
C-O,methoxy radical (C[O]) + CO[C](C)OC(C)=O,90.9
C-C,COC(C)(OC)O[C]=O + methyl radical ([CH3]),91.4
C-H,[CH2]OC(C)(OC)OC(C)=O + hydrogen atom ([H]),97.2
C-H,[CH2]C(=O)OC(C)(OC)OC + hydrogen atom ([H]),98.6
C-O,COC(C)([O])OC + acetyl radical (C[C]=O),99.1
C-H,[CH2]C(OC)(OC)OC(C)=O + hydrogen atom ([H]),103.4

**C=Cc1cccc(CCC(=O)O)c1**

bond,radicals formed,bond dissociation enthalpy (kcal/mol)
C-C,[CH2]c1cccc(C=C)c1 + [CH2]C(=O)O,74.4
C-H,C=Cc1cccc([CH]CC(=O)O)c1 + hydrogen atom ([H]),88.6
C-C,[CH2]Cc1cccc(C=C)c1 + O=[C]O,93.9
C-H,C=Cc1cccc(C[CH]C(=O)O)c1 + hydrogen atom ([H]),94.2
C-C,C=Cc1c[c]ccc1 + [CH2]CC(=O)O,103.2
C-H,C=[C]c1cccc(CCC(=O)O)c1 + hydrogen atom ([H]),103.5
C-O,C=Cc1cccc(CC[C]=O)c1 + hydroxyl radical ([OH]),109.6
O-H,C=Cc1cccc(CCC([O])=O)c1 + hydrogen atom ([H]),109.8
C-H,[CH]=Cc1cccc(CCC(=O)O)c1 + hydrogen atom ([H]),111.1
C-H,C=Cc1[c]c(CCC(=O)O)ccc1 + hydrogen atom ([H]),112.6
C-H,C=Cc1[c]ccc(CCC(=O)O)c1 + hydrogen atom ([H]),112.6
C-H,C=Cc1c[c]cc(CCC(=O)O)c1 + hydrogen atom ([H]),112.6
C-H,C=Cc1cc[c]c(CCC(=O)O)c1 + hydrogen atom ([H]),112.7
C-C,vinyl radical ([CH]=C) + O=C(O)CCc1c[c]ccc1,116.0